Calculated bond dissociation enthalpies (gas phase, 298.15 K, from a machine-learned potential, ±2 kJ/mol)

COC(=O)c1cc(OC(C)=O)c(S)o1

| bond | radicals formed | bond dissociation enthalpy (kJ/mol) |
| --- | --- | --- |
| C-O | methyl radical, [CH3] + CC(=O)Oc1cc(C([O])=O)oc1S | 373.5 |
| C-O | methoxy radical, C[O] + CC(=O)Oc1cc([C]=O)oc1S | 418.9 |
| C-C | CO[C]=O + CC(=O)Oc1c[c]oc1S | 472.3 |
| C-O | COC(=O)c1c[c]c(S)o1 + CC([O])=O | 439.3 |
| C-O | COC(=O)c1cc([O])c(S)o1 + acetyl radical, C[C]=O | 281.2 |
| C-C | COC(=O)c1cc(O[C]=O)c(S)o1 + methyl radical, [CH3] | 404.8 |
| C-S | COC(=O)c1cc(OC(C)=O)[c]o1 + sulfanyl radical, [SH] | 399.2 |
| C-H | [CH2]OC(=O)c1cc(OC(C)=O)c(S)o1 + hydrogen atom, [H] | 415.9 |
| C-H | COC(=O)c1[c]c(OC(C)=O)c(S)o1 + hydrogen atom, [H] | 509.8 |
| C-H | [CH2]C(=O)Oc1cc(C(=O)OC)oc1S + hydrogen atom, [H] | 413.9 |
| S-H | COC(=O)c1cc(OC(C)=O)c([S])o1 + hydrogen atom, [H] | 303.2 |

COC(=O)c1cc(S)co1

| bond | radicals formed | bond dissociation enthalpy (kJ/mol) |
| --- | --- | --- |
| C-O | methyl radical, [CH3] + [O]C(=O)c1cc(S)co1 | 372.4 |
| C-O | methoxy radical, C[O] + O=[C]c1cc(S)co1 | 417.7 |
| C-C | CO[C]=O + Sc1c[c]oc1 | 479.3 |
| C-S | COC(=O)c1c[c]co1 + sulfanyl radical, [SH] | 392.0 |
| C-H | [CH2]OC(=O)c1cc(S)co1 + hydrogen atom, [H] | 415.5 |
| C-H | COC(=O)c1[c]c(S)co1 + hydrogen atom, [H] | 508.0 |
| S-H | COC(=O)c1cc([S])co1 + hydrogen atom, [H] | 329.5 |
| C-H | COC(=O)c1cc(S)[c]o1 + hydrogen atom, [H] | 505.8 |